## Enthalpies of isomers of C6H9NO3, computed (isolated molecules, 298.15 K, machine-learned potential, ±0.2 kcal/mol)

isomer	relative enthalpy (kcal/mol)
C=C/C(COC(C)=O)=N\O	0.0
C=C/C(COC(C)=O)=N/O	0.7